**Geometry of CC(=O)C[C@H](Br)Cc1ccccc1, C11H13BrO (calculated, isolated molecules, Å, at the energy minimum)**

26
CC(=O)C[C@H](Br)Cc1ccccc1 C11H13BrO
C 1.171 0.569 0.222
H 1.860 0.813 3.539
H -3.417 -0.031 -1.917
C -1.433 -0.779 -1.656
H -0.693 -1.319 0.278
H 2.586 -0.393 1.516
C 0.344 1.942 2.522
C -0.264 2.201 1.299
Br 1.857 -2.887 -0.024
H -2.759 0.128 -0.269
H 0.027 2.471 3.410
C 1.561 -0.193 -1.015
C 0.912 -1.574 -1.141
C -0.554 -1.627 -0.760
H -0.316 1.732 -0.795
H 1.246 0.370 -1.894
C -2.824 -0.515 -1.148
C 0.150 1.519 0.160
H 1.057 -1.944 -2.151
H -0.920 -2.654 -0.830
O -1.040 -0.347 -2.719
C 1.373 1.010 2.594
H -1.054 2.936 1.228
H -3.299 -1.444 -0.832
H 2.643 -0.313 -1.070
C 1.785 0.330 1.453

Rotational constants (GHz): 0.656, 0.491, 0.322